Reaction energies, calculated (isolated molecules, 298.15 K, ±1 kcal/mol)

reaction	ΔH (kcal/mol)	Gibbs energy of reaction (kcal/mol)
O=C(c1ccccc1)C(F)c1n[nH]nc1Cl + Cl = O=C(c1ccccc1)C(F)c1cn[nH]n1 + ClCl	25.0	23.9
OC(c1ccccc1)C(F)c1cn[nH]n1 = O=C(c1ccccc1)C(F)c1cn[nH]n1 + [H][H]	18.2	9.2
O=C(c1ccc(Cl)cc1)C(F)c1cn[nH]n1 + Cl = O=C(c1ccccc1)C(F)c1cn[nH]n1 + ClCl	29.2	28.6
Cc1ccccc1 + O=CC(F)c1cn[nH]n1 = O=C(c1ccccc1)C(F)c1cn[nH]n1 + C	-10.6	-6.7
OC(O)(c1ccccc1)C(F)c1cn[nH]n1 = O=C(c1ccccc1)C(F)c1cn[nH]n1 + O	8.3	-3.7
CN=C(c1ccccc1)C(F)c1cn[nH]n1 + O = O=C(c1ccccc1)C(F)c1cn[nH]n1 + CN	0.1	-1.4
O=C(c1cccc([N+](=O)[O-])c1)C(F)c1cn[nH]n1 + O = O=C(c1ccccc1)C(F)c1cn[nH]n1 + O[N+](=O)[O-]	29.2	27.5
O=C(c1ccccc1[N+](=O)[O-])C(F)c1cn[nH]n1 + O = O=C(c1ccccc1)C(F)c1cn[nH]n1 + O[N+](=O)[O-]	26.1	24.1
COC(O)(c1ccccc1)c1ccc(C(=O)O)c(Cl)c1 = O=C(c1ccccc1)c1ccc(C(=O)O)c(Cl)c1 + CO	7.5	-5.8
Cc1ccccc1 + O=Cc1ccc(C(=O)O)c(Cl)c1 = O=C(c1ccccc1)c1ccc(C(=O)O)c(Cl)c1 + C	-8.5	-4.8
O=C(c1ccccc1)c1cc(Cl)c(C(=O)O)c(Cl)c1 + Cl = O=C(c1ccccc1)c1ccc(C(=O)O)c(Cl)c1 + ClCl	25.9	25.6
COC(=O)c1ccc(C(=O)c2ccccc2)cc1Cl + O = O=C(c1ccccc1)c1ccc(C(=O)O)c(Cl)c1 + CO	5.3	4.0
O=C(O)c1ccc(C(=NO)c2ccccc2)cc1Cl + O = O=C(c1ccccc1)c1ccc(C(=O)O)c(Cl)c1 + NO	10.2	8.6
Cc1ccc(C(=O)O)c(Cl)c1 + O=Cc1ccccc1 = O=C(c1ccccc1)c1ccc(C(=O)O)c(Cl)c1 + C	-6.2	-2.6
O=C(O)c1ccc(C(O)c2ccccc2)cc1Cl = O=C(c1ccccc1)c1ccc(C(=O)O)c(Cl)c1 + [H][H]	12.9	4.2
O=C(c1ccc([N+](=O)[O-])cc1)c1ccc(C(=O)O)c(Cl)c1 + O = O=C(c1ccccc1)c1ccc(C(=O)O)c(Cl)c1 + O[N+](=O)[O-]	28.8	27.1
Cc1nccc2nncnc12 + O=Cc1ccccc1 = O=C(c1ccccc1)c1nccc2nncnc12 + C	-0.5	2.4
N#CC(O)(c1ccccc1)c1nccc2nncnc12 = O=C(c1ccccc1)c1nccc2nncnc12 + C#N	11.6	-0.2
CN=C(c1ccccc1)c1nccc2nncnc12 + O = O=C(c1ccccc1)c1nccc2nncnc12 + CN	3.9	2.7
O=C(c1cccc(Cl)c1)c1nccc2nncnc12 + Cl = O=C(c1ccccc1)c1nccc2nncnc12 + ClCl	28.8	28.0
OC(c1ccccc1)c1nccc2nncnc12 = O=C(c1ccccc1)c1nccc2nncnc12 + [H][H]	19.4	10.2
Cc1ccccc1 + O=Cc1nccc2nncnc12 = O=C(c1ccccc1)c1nccc2nncnc12 + C	-10.2	-6.6
O=C(c1ccccc1)c1ncc([N+](=O)[O-])c2nncnc12 + O = O=C(c1ccccc1)c1nccc2nncnc12 + O[N+](=O)[O-]	19.3	17.9
O=C(c1ccccc1)c1nc([N+](=O)[O-])cc2nncnc12 + O = O=C(c1ccccc1)c1nccc2nncnc12 + O[N+](=O)[O-]	25.5	24.0
O=C(c1ccccc1Cl)n1ccnc1 + Cl = O=C(c1ccccc1)n1ccnc1 + ClCl	26.8	26.3
O=C(c1ccccc1)n1cncc1[N+](=O)[O-] + O = O=C(c1ccccc1)n1ccnc1 + O[N+](=O)[O-]	21.6	20.0
OC(O)(c1ccccc1)n1ccnc1 = O=C(c1ccccc1)n1ccnc1 + O	-1.0	-12.4
OC(c1ccccc1)n1ccnc1 = O=C(c1ccccc1)n1ccnc1 + [H][H]	8.7	0.3
O=C(c1ccccc1)n1ccnc1Cl + Cl = O=C(c1ccccc1)n1ccnc1 + ClCl	23.6	22.9
COC(O)(c1ccccc1)n1ccnc1 = O=C(c1ccccc1)n1ccnc1 + CO	3.9	-8.8
N#CC(O)(c1ccccc1)n1ccnc1 = O=C(c1ccccc1)n1ccnc1 + C#N	-1.1	-12.1
O=C(c1cc([N+](=O)[O-])ccc1F)C1CC2CCCC2N1 + O = O=C(c1ccccc1F)C1CC2CCCC2N1 + O[N+](=O)[O-]	26.0	24.6
OC(c1ccccc1F)C1CC2CCCC2N1 = O=C(c1ccccc1F)C1CC2CCCC2N1 + [H][H]	16.4	7.5
O=C(c1ccc(Cl)cc1F)C1CC2CCCC2N1 + Cl = O=C(c1ccccc1F)C1CC2CCCC2N1 + ClCl	27.3	26.7
O=C(c1c(F)cccc1[N+](=O)[O-])C1CC2CCCC2N1 + O = O=C(c1ccccc1F)C1CC2CCCC2N1 + O[N+](=O)[O-]	24.5	22.8
O=C(c1ccccc1F)C1CC2CCC(Cl)C2N1 + Cl = O=C(c1ccccc1F)C1CC2CCCC2N1 + ClCl	30.0	29.3
CN=C(c1ccccc1F)C1CC2CCCC2N1 + O = O=C(c1ccccc1F)C1CC2CCCC2N1 + CN	0.5	-0.6
N#CC(O)(c1ccccc1F)C1CC2CCCC2N1 = O=C(c1ccccc1F)C1CC2CCCC2N1 + C#N	10.6	-1.0
CC1CC2CCCC2N1 + O=Cc1ccccc1F = O=C(c1ccccc1F)C1CC2CCCC2N1 + C	-8.8	-5.8
O=C(c1ccnnn1)C1(Cl)COCN1 + Cl = O=C(c1ccnnn1)C1COCN1 + ClCl	28.9	28.6
OC(O)(c1ccnnn1)C1COCN1 = O=C(c1ccnnn1)C1COCN1 + O	7.5	-4.6
Cc1ccnnn1 + O=CC1COCN1 = O=C(c1ccnnn1)C1COCN1 + C	-8.3	-4.7
O=C(c1ccnnn1)C1NCOC1Cl + Cl = O=C(c1ccnnn1)C1COCN1 + ClCl	33.6	32.9
CC1COCN1 + O=Cc1ccnnn1 = O=C(c1ccnnn1)C1COCN1 + C	-9.7	-6.9
O=C(c1nnncc1Cl)C1COCN1 + Cl = O=C(c1ccnnn1)C1COCN1 + ClCl	23.4	22.7
CN=C(c1ccnnn1)C1COCN1 + O = O=C(c1ccnnn1)C1COCN1 + CN	0.3	-0.9
ON=C(c1ccnnn1)C1COCN1 + O = O=C(c1ccnnn1)C1COCN1 + NO	8.2	6.5
O=C(c1cnccc1F)N1CCC(Cl)(B(O)OC(F)(F)F)CC1 + Cl = O=C(c1cnccc1F)N1CCC(B(O)OC(F)(F)F)CC1 + ClCl	31.1	30.2
O=C(c1cnc([N+](=O)[O-])cc1F)N1CCC(B(O)OC(F)(F)F)CC1 + O = O=C(c1cnccc1F)N1CCC(B(O)OC(F)(F)F)CC1 + O[N+](=O)[O-]	26.8	25.0
O=C(c1cnc(Cl)cc1F)N1CCC(B(O)OC(F)(F)F)CC1 + Cl = O=C(c1cnccc1F)N1CCC(B(O)OC(F)(F)F)CC1 + ClCl	29.9	29.3
O=C(c1cnccc1F)N1CCC(B(O)OC(F)(F)F)C(Cl)C1 + Cl = O=C(c1cnccc1F)N1CCC(B(O)OC(F)(F)F)CC1 + ClCl	29.9	28.9
O=C(c1cncc(Cl)c1F)N1CCC(B(O)OC(F)(F)F)CC1 + Cl = O=C(c1cnccc1F)N1CCC(B(O)OC(F)(F)F)CC1 + ClCl	24.5	23.6
O=C(c1cncc([N+](=O)[O-])c1F)N1CCC(B(O)OC(F)(F)F)CC1 + O = O=C(c1cnccc1F)N1CCC(B(O)OC(F)(F)F)CC1 + O[N+](=O)[O-]	21.5	19.9
Cc1cnccc1F + O=CN1CCC(B(O)OC(F)(F)F)CC1 = O=C(c1cnccc1F)N1CCC(B(O)OC(F)(F)F)CC1 + C	-3.0	0.6
O=C(c1cnnnc1)C(c1cnccn1)c1ccccc1Cl + Cl = O=C(c1cnnnc1)C(c1ccccc1)c1cnccn1 + ClCl	29.3	28.2
O=C(c1cnnnc1)C(c1cccc(Cl)c1)c1cnccn1 + Cl = O=C(c1cnnnc1)C(c1ccccc1)c1cnccn1 + ClCl	28.6	27.8
OC(O)(c1cnnnc1)C(c1ccccc1)c1cnccn1 = O=C(c1cnnnc1)C(c1ccccc1)c1cnccn1 + O	11.6	-0.8
COC(O)(c1cnnnc1)C(c1ccccc1)c1cnccn1 = O=C(c1cnnnc1)C(c1ccccc1)c1cnccn1 + CO	14.8	0.7
ON=C(c1cnnnc1)C(c1ccccc1)c1cnccn1 + O = O=C(c1cnnnc1)C(c1ccccc1)c1cnccn1 + NO	12.8	10.9
OC(c1cnnnc1)C(c1ccccc1)c1cnccn1 = O=C(c1cnnnc1)C(c1ccccc1)c1cnccn1 + [H][H]	20.5	11.2
CC(c1ccccc1)c1cnccn1 + O=Cc1cnnnc1 = O=C(c1cnnnc1)C(c1ccccc1)c1cnccn1 + C	-8.3	-5.4
O=C(c1cnnnc1[N+](=O)[O-])C(c1ccccc1)c1cnccn1 + O = O=C(c1cnnnc1)C(c1ccccc1)c1cnccn1 + O[N+](=O)[O-]	21.9	19.5